**Conformers (calculated, isolated molecules, atoms numbered as in the SMILES, hydrogens last, machine-learned potential, ±0.1 kcal/mol)**

**COC[C@H]1C[C@@H]1CF**

{"conformer": "1", "shape": "C1-O2-C3-C4 -179°; O2-C3-C4-C5 -151°; C5-C6-C7-F8 81°", "energy_above_the_lowest_kcal_per_mol": 0.00}
{"conformer": "2", "shape": "C1-O2-C3-C4 177°; O2-C3-C4-C5 81°; C5-C6-C7-F8 -150°", "energy_above_the_lowest_kcal_per_mol": 0.15}
{"conformer": "3", "shape": "C1-O2-C3-C4 67°; O2-C3-C4-C5 -164°; C5-C6-C7-F8 -150°", "energy_above_the_lowest_kcal_per_mol": 0.15}
{"conformer": "4", "shape": "C1-O2-C3-C4 -178°; O2-C3-C4-C5 -148°; C5-C6-C7-F8 -33°", "energy_above_the_lowest_kcal_per_mol": 0.79}
{"conformer": "5", "shape": "C1-O2-C3-C4 -68°; O2-C3-C4-C5 94°; C5-C6-C7-F8 80°", "energy_above_the_lowest_kcal_per_mol": 0.87}

19
COC[C@H]1C[C@@H]1CF conformer 1, 0.00 kcal/mol
C -1.3199 1.2342 -2.5379
O -0.7804 1.1230 -1.2420
C -0.9441 -0.1802 -0.7262
C -0.3727 -0.2326 0.6524
C 0.1783 -1.5310 1.1680
C 1.1100 -0.4079 0.8131
C 1.7865 0.3404 1.9079
F 2.8999 -0.3589 2.3651
H -1.1706 2.2586 -2.8660
H -0.8170 0.5561 -3.2346
H -2.3906 1.0070 -2.5420
H -2.0096 -0.4431 -0.7125
H -0.4320 -0.9082 -1.3699
H -0.8630 0.4094 1.3723
H 0.1499 -2.3870 0.5103
H 0.0462 -1.7564 2.2154
H 1.6794 -0.5111 -0.1008
H 2.1361 1.3157 1.5711
H 1.1135 0.4719 2.7563

19
COC[C@H]1C[C@@H]1CF conformer 2, 0.15 kcal/mol
C -2.1076 0.9381 2.3242
O -0.8602 0.9246 1.6716
C -0.9266 0.2286 0.4462
C 0.4031 0.3051 -0.2293
C 1.4876 -0.6367 0.1985
C 0.8150 -0.8171 -1.1366
C 1.5974 -0.5040 -2.3637
F 0.7544 -0.0743 -3.3843
H -1.9811 1.4796 3.2568
H -2.8674 1.4394 1.7166
H -2.4515 -0.0781 2.5424
H -1.1941 -0.8221 0.6251
H -1.7065 0.6653 -0.1898
H 0.7102 1.2991 -0.5261
H 1.2525 -1.3451 0.9784
H 2.5039 -0.2711 0.2054
H 0.1283 -1.6482 -1.2282
H 2.3132 0.2963 -2.1712
H 2.1292 -1.3793 -2.7361

19
COC[C@H]1C[C@@H]1CF conformer 3, 0.15 kcal/mol
C 0.0641 -2.2879 -0.7382
O 0.2105 -1.4036 -1.8305
C -0.4048 -0.1543 -1.6182
C 0.2446 0.6730 -0.5443
C -0.5222 1.8355 0.0176
C -0.2681 0.6201 0.8663
C 0.7011 0.7372 1.9899
F 1.3237 -0.4876 2.2215
H 0.6059 -1.9430 0.1433
H 0.4647 -3.2460 -1.0553
H -0.9931 -2.4115 -0.4786
H -1.4680 -0.2905 -1.3728
H -0.3437 0.3647 -2.5741
H 1.3133 0.8049 -0.6571
H -1.5299 1.9900 -0.3388
H 0.0211 2.7394 0.2493
H -1.1156 -0.0281 1.0482
H 0.2139 1.0274 2.9203
H 1.4823 1.4603 1.7517

19
COC[C@H]1C[C@@H]1CF conformer 4, 0.79 kcal/mol
C -2.5807 0.9342 -1.4529
O -1.7065 0.2230 -0.6100
C -0.3861 0.2335 -1.1105
C 0.4862 -0.5826 -0.2152
C 1.9308 -0.1845 -0.0487
C 0.9531 0.0221 1.0703
C 1.0348 -0.8128 2.3110
F 1.4838 -2.0916 2.0033
H -2.2690 1.9786 -1.5565
H -3.5681 0.9004 -1.0023
H -2.6246 0.4844 -2.4498
H -0.3736 -0.1648 -2.1328
H -0.0117 1.2659 -1.1544
H 0.2806 -1.6436 -0.1961
H 2.2783 0.6877 -0.5827
H 2.6494 -0.9816 0.0602
H 0.6306 1.0384 1.2595
H 0.0559 -0.9176 2.7781
H 1.7368 -0.3892 3.0293

**CC(=O)Nc1nc([C@](C)(S)[N+](=O)[O-])ccc1CF**

{"conformer": "1", "shape": "C1-C2-N4-C5 167°; C2-N4-C5-N6 -130°; N6-C7-C8-C9 -73°; C7-C8-S10-H26 -57°; C7-C8-N11-O12 -123°", "energy_above_the_lowest_kcal_per_mol": 0.00}
{"conformer": "2", "shape": "C1-C2-N4-C5 -9°; C2-N4-C5-N6 -21°; N6-C7-C8-C9 -72°; C7-C8-S10-H26 -56°; C7-C8-N11-O12 -124°", "energy_above_the_lowest_kcal_per_mol": 0.13}
{"conformer": "3", "shape": "C1-C2-N4-C5 165°; C2-N4-C5-N6 -129°; N6-C7-C8-C9 2°; C7-C8-S10-H26 -179°; C7-C8-N11-O12 -24°", "energy_above_the_lowest_kcal_per_mol": 1.41}
{"conformer": "4", "shape": "C1-C2-N4-C5 180°; C2-N4-C5-N6 136°; N6-C7-C8-C9 -69°; C7-C8-S10-H26 -57°; C7-C8-N11-O12 56°", "energy_above_the_lowest_kcal_per_mol": 1.51}
{"conformer": "5", "shape": "C1-C2-N4-C5 -180°; C2-N4-C5-N6 -136°; N6-C7-C8-C9 50°; C7-C8-S10-H26 -58°; C7-C8-N11-O12 -96°", "energy_above_the_lowest_kcal_per_mol": 3.07}

**NC[C@H](CF)N=O**

{"conformer": "1", "shape": "H8-N1-C2-C3 55°; N1-C2-C3-C4 -177°; C2-C3-C4-F5 175°; C2-C3-N6-O7 -101°", "energy_above_the_lowest_kcal_per_mol": 0.00}
{"conformer": "2", "shape": "H8-N1-C2-C3 -72°; N1-C2-C3-C4 -63°; C2-C3-C4-F5 174°; C2-C3-N6-O7 -109°", "energy_above_the_lowest_kcal_per_mol": 0.45}
{"conformer": "3", "shape": "H8-N1-C2-C3 -79°; N1-C2-C3-C4 -65°; C2-C3-C4-F5 -60°; C2-C3-N6-O7 8°", "energy_above_the_lowest_kcal_per_mol": 0.53}
{"conformer": "4", "shape": "H8-N1-C2-C3 -70°; N1-C2-C3-C4 -177°; C2-C3-C4-F5 176°; C2-C3-N6-O7 -120°", "energy_above_the_lowest_kcal_per_mol": 0.67}
{"conformer": "5", "shape": "H8-N1-C2-C3 58°; N1-C2-C3-C4 58°; C2-C3-C4-F5 64°; C2-C3-N6-O7 110°", "energy_above_the_lowest_kcal_per_mol": 0.73}

14
NC[C@H](CF)N=O conformer 1, 0.00 kcal/mol
N 1.0601 -0.5955 1.7400
C 0.0631 0.1842 1.0377
C 0.0529 0.0377 -0.4955
C -0.9812 0.9405 -1.1155
F -0.8873 0.8798 -2.4948
N -0.3366 -1.3624 -0.7714
O 0.5979 -2.0761 -1.0485
H 1.9878 -0.3990 1.3903
H 0.9030 -1.5868 1.6211
H -0.9209 -0.0832 1.4242
H 0.2203 1.2389 1.2647
H 1.0469 0.2236 -0.9070
H -0.8213 1.9746 -0.8124
H -1.9849 0.6236 -0.8329

14
NC[C@H](CF)N=O conformer 2, 0.45 kcal/mol
N -1.6223 -0.0458 -0.9193
C -0.4967 0.7805 -0.4985
C 0.6342 -0.1074 0.0169
C 0.2176 -0.8796 1.2427
F 1.2243 -1.7677 1.5884
N 1.7370 0.8112 0.4107
O 2.6844 0.7727 -0.3341
H -1.4005 -0.5311 -1.7785
H -2.4268 0.5336 -1.1119
H -0.8288 1.4323 0.3103
H -0.0945 1.4226 -1.2880
H 0.9979 -0.7776 -0.7648
H 0.0643 -0.2025 2.0833
H -0.6902 -1.4412 1.0428

14
NC[C@H](CF)N=O conformer 3, 0.53 kcal/mol
N -1.5369 0.8694 -0.4866
C -0.7478 -0.3613 -0.5323
C 0.2786 -0.3224 0.5843
C 1.3097 0.7730 0.4134
F 1.9940 0.5739 -0.7759
N 1.0446 -1.5883 0.7821
O 0.8522 -2.4161 -0.0738
H -2.2391 0.8140 0.2388
H -2.0316 0.9998 -1.3571
H -0.2284 -0.4091 -1.4868
H -1.3407 -1.2743 -0.4438
H -0.2011 -0.1482 1.5535
H 2.0361 0.7528 1.2237
H 0.8104 1.7368 0.3606

14
NC[C@H](CF)N=O conformer 4, 0.67 kcal/mol
N 0.9235 -0.9992 -1.5417
C 0.7581 0.1415 -0.6505
C -0.5220 -0.0111 0.1589
C -0.7484 1.1972 1.0352
F -1.9566 1.0738 1.6958
N -0.3155 -1.1727 1.0659
O -1.1128 -2.0629 0.9067
H 1.1383 -1.8363 -1.0153
H 1.7001 -0.8435 -2.1689
H 1.5931 0.2920 0.0432
H 0.6682 1.0405 -1.2599
H -1.3787 -0.2073 -0.4859
H 0.0366 1.2854 1.7861
H -0.7838 2.1026 0.4304